Effects of one substituent, calculated (isolated molecules, 298.15 K, ±2 kJ/mol):

Bond dissociation enthalpy:

substituent: molecule | product | bond dissociation enthalpy (kJ/mol)
- vinyl: C#CCNC(=O)CC=C | C#CCN[C]=O + [CH2]C=C | 309.1
- 4-cyanophenyl: C#CCNC(=O)Cc1ccc(C#N)cc1 | C#CCN[C]=O + [CH2]c1ccc(C#N)cc1 | 314.9
- 4-aminophenyl: C#CCNC(=O)Cc1ccc(N)cc1 | C#CCN[C]=O + [CH2]c1ccc(N)cc1 | 319.2
- phenyl: C#CCNC(=O)Cc1ccccc1 | C#CCN[C]=O + [CH2]c1ccccc1 | 321.6
- ethynyl: C#CCNC(=O)CC#C | C#CCN[C]=O + C#C[CH2] | 324.6
- cyano: C#CCNC(=O)CC#N | C#CCN[C]=O + [CH2]C#N | 335.4
- formyl: C#CCNC(=O)CC=O | C#CCN[C]=O + [CH2]C=O | 339.8
- methylthio: C#CCNC(=O)CSC | C#CCN[C]=O + [CH2]SC | 342.8
- dimethylamino: C#CCNC(=O)CN(C)C | C#CCN[C]=O + [CH2]N(C)C | 342.9
- mercapto: C#CCNC(=O)CS | C#CCN[C]=O + [CH2]S | 343.6
- amino: C#CCNC(=O)CN | C#CCN[C]=O + [CH2]N | 346.0
- acetyl: C#CCNC(=O)CC(C)=O | C#CCN[C]=O + [CH2]C(C)=O | 348.1
- acetamido: C#CCNC(=O)CNC(C)=O | C#CCN[C]=O + [CH2]NC(C)=O | 349.6
- peroxycarboxy: C#CCNC(=O)CC(=O)OO | C#CCN[C]=O + [CH2]C(=O)OO | 350.2
- carboxy: C#CCNC(=O)CC(=O)O | C#CCN[C]=O + [CH2]C(=O)O | 352.9
- methoxycarbonyl: C#CCNC(=O)CC(=O)OC | C#CCN[C]=O + [CH2]C(=O)OC | 355.0
- nitro: C#CCNC(=O)C[N+](=O)[O-] | C#CCN[C]=O + [CH2][N+](=O)[O-] | 356.9
- methoxy: C#CCNC(=O)COC | C#CCN[C]=O + [CH2]OC | 357.6
- chloro: C#CCNC(=O)CCl | C#CCN[C]=O + [CH2]Cl | 358.9
- cyclopropyl: C#CCNC(=O)CC1CC1 | C#CCN[C]=O + [CH2]C1CC1 | 359.2
- hydroxy: C#CCNC(=O)CO | C#CCN[C]=O + [CH2]O | 360.3
- acetoxy: C#CCNC(=O)COC(C)=O | C#CCN[C]=O + [CH2]OC(C)=O | 362.3
- bromo: C#CCNC(=O)CBr | C#CCN[C]=O + [CH2]Br | 363.3
- carbamoyl: C#CCNC(=O)CC(N)=O | C#CCN[C]=O + [CH2]C(N)=O | 363.8
- methyl: C#CCNC(=O)CC | C#CCN[C]=O + [CH2]C | 366.6
- tert-butyl: C#CCNC(=O)CC(C)(C)C | C#CCN[C]=O + [CH2]C(C)(C)C | 369.8
- ethyl: C#CCNC(=O)CCC | C#CCN[C]=O + [CH2]CC | 369.9
- trifluoromethyl: C#CCNC(=O)CC(F)(F)F | C#CCN[C]=O + [CH2]C(F)(F)F | 369.9
- H: C#CCNC(C)=O | C#CCN[C]=O + [CH3] | 371.3
- isopropyl: C#CCNC(=O)CC(C)C | C#CCN[C]=O + [CH2]C(C)C | 371.3
- fluoro: C#CCNC(=O)CF | C#CCN[C]=O + [CH2]F | 373.6
- difluoromethyl: C#CCNC(=O)CC(F)F | C#CCN[C]=O + [CH2]C(F)F | 375.2
- benzyl: C#CCNC(=O)CCc1ccccc1 | C#CCN[C]=O + [CH2]Cc1ccccc1 | 376.6
- aminomethyl: C#CCNC(=O)CCN | C#CCN[C]=O + [CH2]CN | 380.3
- hydroxymethyl: C#CCNC(=O)CCO | C#CCN[C]=O + [CH2]CO | 381.5
- methylsulfonyl: C#CCNC(=O)CS(C)(=O)=O | C#CCN[C]=O + [CH2]S(C)(=O)=O | 384.4

- vinyl: C=CCCO[N+](=O)[O-] | [CH2]C=C + [CH2]O[N+](=O)[O-] | 315.8
- acetamido: CC(=O)NCCO[N+](=O)[O-] | [CH2]NC(C)=O + [CH2]O[N+](=O)[O-] | 353.4
- methoxy: COCCO[N+](=O)[O-] | [CH2]OC + [CH2]O[N+](=O)[O-] | 360.3
- cyclopropyl: O=[N+]([O-])OCCC1CC1 | [CH2]O[N+](=O)[O-] + [CH2]C1CC1 | 367.8
- bromo: O=[N+]([O-])OCCBr | [CH2]O[N+](=O)[O-] + [CH2]Br | 371.0
- trifluoromethyl: O=[N+]([O-])OCCC(F)(F)F | [CH2]O[N+](=O)[O-] + [CH2]C(F)(F)F | 381.0
- H: CCO[N+](=O)[O-] | [CH3] + [CH2]O[N+](=O)[O-] | 381.6
- benzyl: O=[N+]([O-])OCCCc1ccccc1 | [CH2]O[N+](=O)[O-] + [CH2]Cc1ccccc1 | 384.0

Deprotonation enthalpy:

substituent: molecule | product | deprotonation enthalpy (kJ/mol)
- formyl: COCOC(=O)C(O)C=O | COCOC(=O)[C-](O)C=O | 1395.7
- nitro: COCOC(=O)C(O)[N+](=O)[O-] | COCOC(=O)[C-](O)[N+](=O)[O-] | 1406.1
- cyano: COCOC(=O)C(O)C#N | COCOC(=O)[C-](O)C#N | 1408.2
- acetyl: COCOC(=O)C(O)C(C)=O | COCOC(=O)[C-](O)C(C)=O | 1418.5
- carboxy: COCOC(=O)C(O)C(=O)O | COCOC(=O)[C-](O)C(=O)O | 1429.2
- carbamoyl: COCOC(=O)C(O)C(N)=O | COCOC(=O)[C-](O)C(N)=O | 1434.4
- methoxycarbonyl: COCOC(=O)C(O)C(=O)OC | COCOC(=O)[C-](O)C(=O)OC | 1445.8
- methylsulfonyl: COCOC(=O)C(O)S(C)(=O)=O | COCOC(=O)[C-](O)S(C)(=O)=O | 1448.3
- ethynyl: C#CC(O)C(=O)OCOC | C#C[C-](O)C(=O)OCOC | 1452.9
- vinyl: C=CC(O)C(=O)OCOC | C=C[C-](O)C(=O)OCOC | 1459.4
- phenyl: COCOC(=O)C(O)c1ccccc1 | COCOC(=O)[C-](O)c1ccccc1 | 1466.6
- trifluoromethyl: COCOC(=O)C(O)C(F)(F)F | COCOC(=O)[C-](O)C(F)(F)F | 1468.4
- mercapto: COCOC(=O)C(O)S | COCOC(=O)[C-](O)S | 1487.7
- methylthio: COCOC(=O)C(O)SC | COCOC(=O)[C-](O)SC | 1491.7
- hydroxymethyl: COCOC(=O)C(O)CO | COCOC(=O)[C-](O)CO | 1506.0
- acetamido: COCOC(=O)C(O)NC(C)=O | COCOC(=O)[C-](O)NC(C)=O | 1508.0
- aminomethyl: COCOC(=O)C(O)CN | COCOC(=O)[C-](O)CN | 1517.5
- chloro: COCOC(=O)C(O)Cl | COCOC(=O)[C-](O)Cl | 1518.3
- bromo: COCOC(=O)C(O)Br | COCOC(=O)[C-](O)Br | 1518.6
- benzyl: COCOC(=O)C(O)Cc1ccccc1 | COCOC(=O)[C-](O)Cc1ccccc1 | 1521.8
- cyclopropyl: COCOC(=O)C(O)C1CC1 | COCOC(=O)[C-](O)C1CC1 | 1524.4
- tert-butyl: COCOC(=O)C(O)C(C)(C)C | COCOC(=O)[C-](O)C(C)(C)C | 1526.0
- H: COCOC(=O)CO | COCOC(=O)[CH-]O | 1526.3
- ethyl: CCC(O)C(=O)OCOC | CC[C-](O)C(=O)OCOC | 1526.9
- methyl: COCOC(=O)C(C)O | COCOC(=O)[C-](C)O | 1527.4
- acetoxy: COCOC(=O)C(O)OC(C)=O | COCOC(=O)[C-](O)OC(C)=O | 1531.9
- isopropyl: COCOC(=O)C(O)C(C)C | COCOC(=O)[C-](O)C(C)C | 1532.7
- dimethylamino: COCOC(=O)C(O)N(C)C | COCOC(=O)[C-](O)N(C)C | 1534.8
- amino: COCOC(=O)C(N)O | COCOC(=O)[C-](N)O | 1541.9
- hydroxy: COCOC(=O)C(O)O | COCOC(=O)[C-](O)O | 1551.9
- fluoro: COCOC(=O)C(O)F | COCOC(=O)[C-](O)F | 1552.2
- methoxy: COCOC(=O)C(O)OC | COCOC(=O)[C-](O)OC | 1552.8